## Geometry (computed, gas phase, Å, at the energy minimum)

### O=C(/C=C\Oc1ccccc1)OCC1CCC1, C14H16O3

33
O=C(/C=C\Oc1ccccc1)OCC1CCC1 C14H16O3
C 0.367 3.730 -1.822
C -0.437 2.640 -1.495
O -3.342 -2.538 0.349
C 0.468 -0.902 2.841
H -1.814 -2.629 2.384
C -1.037 -2.605 1.620
H 1.823 0.154 -1.927
H 1.188 -2.158 0.147
C -2.802 -0.629 -0.921
O -1.343 -1.565 0.674
H 0.558 -3.138 2.883
C -2.541 -1.672 0.084
H 2.379 -2.410 1.438
H -0.048 4.726 -1.775
H 1.029 -0.926 3.773
C 1.423 -1.952 1.190
H 2.270 0.025 1.859
H 3.259 2.104 -2.498
C -1.934 0.227 -1.473
H -1.045 -3.561 1.096
C 2.225 2.257 -2.223
H 2.313 4.393 -2.435
H 0.768 0.129 0.922
C 1.330 -0.472 1.631
H -2.263 0.937 -2.222
C 0.316 -2.311 2.214
H -1.458 2.789 -1.173
C 1.694 3.544 -2.188
H -3.818 -0.599 -1.280
H -0.456 -0.349 2.999
C 0.104 1.363 -1.556
O -0.610 0.236 -1.211
C 1.433 1.161 -1.908

Rotational constants (GHz): 0.727, 0.303, 0.234

### O=C(O)C/C=C/C=N/c1ccc([N+](=O)[O-])cc1, C11H10N2O4

27
O=C(O)C/C=C/C=N/c1ccc([N+](=O)[O-])cc1 C11H10N2O4
H -1.631 -1.377 -0.004
C 1.334 2.484 4.528
C 0.304 0.583 0.218
C 1.710 2.702 3.085
N -0.250 0.738 -0.924
H 1.514 0.571 2.573
H 0.242 0.340 -3.443
H 1.268 3.386 6.160
C -0.631 -1.601 -3.737
O -1.358 -3.838 -5.077
C -1.703 -2.567 -1.785
H 1.294 3.650 2.747
H -0.371 -1.686 -4.780
C -1.337 -1.455 -1.041
H -2.266 -3.378 -1.352
H 0.536 -0.410 0.616
N -1.710 -3.803 -3.906
O 1.505 3.607 5.250
H 0.424 2.703 0.647
O 0.951 1.449 5.004
C 0.673 1.724 1.036
C -0.289 -0.485 -2.992
C 1.292 1.568 2.212
H 2.798 2.817 3.067
C -0.617 -0.415 -1.636
C -1.334 -2.626 -3.119
O -2.349 -4.681 -3.345

Rotational constants (GHz): 1.873, 0.117, 0.112